Calculated enthalpies of homolysis (gas phase, 298.15 K, ±0.02 eV)

C=COCC=CC1CC1:

{"bond": "C-H", "radicals_formed": "[CH]=COCC=CC1CC1 + [H]", "enthalpy_of_homolysis_ev": 4.890}
{"bond": "C-C", "radicals_formed": "[CH]=CCOC=C + [CH]1CC1", "enthalpy_of_homolysis_ev": 4.797}
{"bond": "C-H", "radicals_formed": "C=COC[C]=CC1CC1 + [H]", "enthalpy_of_homolysis_ev": 4.789}
{"bond": "C-H", "radicals_formed": "C=[C]OCC=CC1CC1 + [H]", "enthalpy_of_homolysis_ev": 4.778}
{"bond": "C-H", "radicals_formed": "C=COCC=CC1[CH]C1 + [H]", "enthalpy_of_homolysis_ev": 4.717}
{"bond": "C-H", "radicals_formed": "C=COCC=[C]C1CC1 + [H]", "enthalpy_of_homolysis_ev": 4.638}
{"bond": "C-O", "radicals_formed": "[CH]=C + [O]CC=CC1CC1", "enthalpy_of_homolysis_ev": 4.383}
{"bond": "C-C", "radicals_formed": "[CH2]OC=C + [CH]=CC1CC1", "enthalpy_of_homolysis_ev": 4.275}
{"bond": "C-H", "radicals_formed": "C=COCC=C[C]1CC1 + [H]", "enthalpy_of_homolysis_ev": 4.129}
{"bond": "C-H", "radicals_formed": "C=CO[CH]C=CC1CC1 + [H]", "enthalpy_of_homolysis_ev": 3.595}
{"bond": "C-O", "radicals_formed": "C=C[O] + [CH2]C=CC1CC1", "enthalpy_of_homolysis_ev": 2.110}

C=COCC=CC1CCC1:

{"bond": "C-H", "radicals_formed": "[CH]=COCC=CC1CCC1 + [H]", "enthalpy_of_homolysis_ev": 4.949}
{"bond": "C-H", "radicals_formed": "C=[C]OCC=CC1CCC1 + [H]", "enthalpy_of_homolysis_ev": 4.795}
{"bond": "C-H", "radicals_formed": "C=COC[C]=CC1CCC1 + [H]", "enthalpy_of_homolysis_ev": 4.774}
{"bond": "C-H", "radicals_formed": "C=COCC=[C]C1CCC1 + [H]", "enthalpy_of_homolysis_ev": 4.712}
{"bond": "C-C", "radicals_formed": "[CH]=CCOC=C + [CH]1CCC1", "enthalpy_of_homolysis_ev": 4.461}
{"bond": "C-H", "radicals_formed": "C=COCC=CC1C[CH]C1 + [H]", "enthalpy_of_homolysis_ev": 4.384}
{"bond": "C-O", "radicals_formed": "[CH]=C + [O]CC=CC1CCC1", "enthalpy_of_homolysis_ev": 4.381}
{"bond": "C-H", "radicals_formed": "C=COCC=CC1[CH]CC1 + [H]", "enthalpy_of_homolysis_ev": 4.364}
{"bond": "C-C", "radicals_formed": "[CH2]OC=C + [CH]=CC1CCC1", "enthalpy_of_homolysis_ev": 4.312}
{"bond": "C-H", "radicals_formed": "C=COCC=C[C]1CCC1 + [H]", "enthalpy_of_homolysis_ev": 3.676}
{"bond": "C-H", "radicals_formed": "C=CO[CH]C=CC1CCC1 + [H]", "enthalpy_of_homolysis_ev": 3.611}
{"bond": "C-O", "radicals_formed": "C=C[O] + [CH2]C=CC1CCC1", "enthalpy_of_homolysis_ev": 2.180}

C=COCC=CC1CO1:

{"bond": "C-H", "radicals_formed": "[CH]=COCC=CC1CO1 + [H]", "enthalpy_of_homolysis_ev": 4.914}
{"bond": "C-H", "radicals_formed": "C=COC[C]=CC1CO1 + [H]", "enthalpy_of_homolysis_ev": 4.827}
{"bond": "C-H", "radicals_formed": "C=[C]OCC=CC1CO1 + [H]", "enthalpy_of_homolysis_ev": 4.785}
{"bond": "C-H", "radicals_formed": "C=COCC=[C]C1CO1 + [H]", "enthalpy_of_homolysis_ev": 4.758}
{"bond": "C-C", "radicals_formed": "[CH]=CCOC=C + [CH]1CO1", "enthalpy_of_homolysis_ev": 4.676}
{"bond": "C-H", "radicals_formed": "C=COCC=CC1[CH]O1 + [H]", "enthalpy_of_homolysis_ev": 4.546}
{"bond": "C-O", "radicals_formed": "[CH]=C + [O]CC=CC1CO1", "enthalpy_of_homolysis_ev": 4.352}
{"bond": "C-C", "radicals_formed": "[CH2]OC=C + [CH]=CC1CO1", "enthalpy_of_homolysis_ev": 4.322}
{"bond": "C-H", "radicals_formed": "C=COCC=C[C]1CO1 + [H]", "enthalpy_of_homolysis_ev": 4.028}
{"bond": "C-H", "radicals_formed": "C=CO[CH]C=CC1CO1 + [H]", "enthalpy_of_homolysis_ev": 3.547}
{"bond": "C-O", "radicals_formed": "C=C[O] + [CH2]C=CC1CO1", "enthalpy_of_homolysis_ev": 2.127}

C=COCC=CCC#N:

{"bond": "C-H", "radicals_formed": "[CH]=COCC=CCC#N + [H]", "enthalpy_of_homolysis_ev": 4.898}
{"bond": "C-H", "radicals_formed": "C=COCC=[C]CC#N + [H]", "enthalpy_of_homolysis_ev": 4.839}
{"bond": "C-H", "radicals_formed": "C=COC[C]=CCC#N + [H]", "enthalpy_of_homolysis_ev": 4.834}
{"bond": "C-H", "radicals_formed": "C=[C]OCC=CCC#N + [H]", "enthalpy_of_homolysis_ev": 4.771}
{"bond": "C-C", "radicals_formed": "[CH2]C=CCOC=C + [C]#N", "enthalpy_of_homolysis_ev": 4.614}
{"bond": "C-O", "radicals_formed": "[CH]=C + N#CCC=CC[O]", "enthalpy_of_homolysis_ev": 4.376}
{"bond": "C-C", "radicals_formed": "[CH2]OC=C + [CH]=CCC#N", "enthalpy_of_homolysis_ev": 4.373}
{"bond": "C-C", "radicals_formed": "[CH]=CCOC=C + [CH2]C#N", "enthalpy_of_homolysis_ev": 4.121}
{"bond": "C-H", "radicals_formed": "C=CO[CH]C=CCC#N + [H]", "enthalpy_of_homolysis_ev": 3.643}
{"bond": "C-H", "radicals_formed": "C=COCC=C[CH]C#N + [H]", "enthalpy_of_homolysis_ev": 3.529}
{"bond": "C-O", "radicals_formed": "C=C[O] + [CH2]C=CCC#N", "enthalpy_of_homolysis_ev": 2.227}

C=COCC=CCC(=O)O:

{"bond": "C-H", "radicals_formed": "[CH]=COCC=CCC(=O)O + [H]", "enthalpy_of_homolysis_ev": 4.893}
{"bond": "C-H", "radicals_formed": "C=COC[C]=CCC(=O)O + [H]", "enthalpy_of_homolysis_ev": 4.791}
{"bond": "C-H", "radicals_formed": "C=COCC=[C]CC(=O)O + [H]", "enthalpy_of_homolysis_ev": 4.791}
{"bond": "C-H", "radicals_formed": "C=[C]OCC=CCC(=O)O + [H]", "enthalpy_of_homolysis_ev": 4.781}
{"bond": "O-H", "radicals_formed": "C=COCC=CCC([O])=O + [H]", "enthalpy_of_homolysis_ev": 4.765}
{"bond": "C-O", "radicals_formed": "C=COCC=CC[C]=O + [OH]", "enthalpy_of_homolysis_ev": 4.738}
{"bond": "C-O", "radicals_formed": "[CH]=C + [O]CC=CCC(=O)O", "enthalpy_of_homolysis_ev": 4.386}
{"bond": "C-C", "radicals_formed": "[CH2]OC=C + [CH]=CCC(=O)O", "enthalpy_of_homolysis_ev": 4.316}
{"bond": "C-C", "radicals_formed": "[CH]=CCOC=C + [CH2]C(=O)O", "enthalpy_of_homolysis_ev": 4.223}
{"bond": "C-H", "radicals_formed": "C=CO[CH]C=CCC(=O)O + [H]", "enthalpy_of_homolysis_ev": 3.610}
{"bond": "C-H", "radicals_formed": "C=COCC=C[CH]C(=O)O + [H]", "enthalpy_of_homolysis_ev": 3.539}
{"bond": "C-C", "radicals_formed": "[CH2]C=CCOC=C + O=[C]O", "enthalpy_of_homolysis_ev": 3.380}
{"bond": "C-O", "radicals_formed": "C=C[O] + [CH2]C=CCC(=O)O", "enthalpy_of_homolysis_ev": 2.202}

C=COCC=CCC(C)=O:

{"bond": "C-H", "radicals_formed": "[CH]=COCC=CCC(C)=O + [H]", "enthalpy_of_homolysis_ev": 4.950}
{"bond": "C-H", "radicals_formed": "C=[C]OCC=CCC(C)=O + [H]", "enthalpy_of_homolysis_ev": 4.799}
{"bond": "C-H", "radicals_formed": "C=COC[C]=CCC(C)=O + [H]", "enthalpy_of_homolysis_ev": 4.783}
{"bond": "C-H", "radicals_formed": "C=COCC=[C]CC(C)=O + [H]", "enthalpy_of_homolysis_ev": 4.736}
{"bond": "C-O", "radicals_formed": "[CH]=C + CC(=O)CC=CC[O]", "enthalpy_of_homolysis_ev": 4.390}
{"bond": "C-C", "radicals_formed": "[CH2]OC=C + [CH]=CCC(C)=O", "enthalpy_of_homolysis_ev": 4.308}
{"bond": "C-H", "radicals_formed": "[CH2]C(=O)CC=CCOC=C + [H]", "enthalpy_of_homolysis_ev": 4.175}
{"bond": "C-C", "radicals_formed": "[CH]=CCOC=C + [CH2]C(C)=O", "enthalpy_of_homolysis_ev": 4.145}
{"bond": "C-C", "radicals_formed": "C=COCC=CC[C]=O + [CH3]", "enthalpy_of_homolysis_ev": 3.667}
{"bond": "C-H", "radicals_formed": "C=CO[CH]C=CCC(C)=O + [H]", "enthalpy_of_homolysis_ev": 3.620}
{"bond": "C-H", "radicals_formed": "C=COCC=C[CH]C(C)=O + [H]", "enthalpy_of_homolysis_ev": 3.497}
{"bond": "C-C", "radicals_formed": "[CH2]C=CCOC=C + C[C]=O", "enthalpy_of_homolysis_ev": 2.984}
{"bond": "C-O", "radicals_formed": "C=C[O] + [CH2]C=CCC(C)=O", "enthalpy_of_homolysis_ev": 2.202}

C=COCC=CCCO:

{"bond": "C-H", "radicals_formed": "[CH]=COCC=CCCO + [H]", "enthalpy_of_homolysis_ev": 4.895}
{"bond": "C-H", "radicals_formed": "C=[C]OCC=CCCO + [H]", "enthalpy_of_homolysis_ev": 4.828}
{"bond": "C-H", "radicals_formed": "C=COC[C]=CCCO + [H]", "enthalpy_of_homolysis_ev": 4.765}
{"bond": "C-H", "radicals_formed": "C=COCC=[C]CCO + [H]", "enthalpy_of_homolysis_ev": 4.679}
{"bond": "O-H", "radicals_formed": "C=COCC=CCC[O] + [H]", "enthalpy_of_homolysis_ev": 4.593}
{"bond": "C-C", "radicals_formed": "[CH]=CCOC=C + [CH2]CO", "enthalpy_of_homolysis_ev": 4.451}
{"bond": "C-O", "radicals_formed": "[CH]=C + [O]CC=CCCO", "enthalpy_of_homolysis_ev": 4.385}
{"bond": "C-C", "radicals_formed": "[CH2]OC=C + [CH]=CCCO", "enthalpy_of_homolysis_ev": 4.311}
{"bond": "C-O", "radicals_formed": "[CH2]CC=CCOC=C + [OH]", "enthalpy_of_homolysis_ev": 4.149}
{"bond": "C-H", "radicals_formed": "C=COCC=CC[CH]O + [H]", "enthalpy_of_homolysis_ev": 4.083}
{"bond": "C-H", "radicals_formed": "C=COCC=C[CH]CO + [H]", "enthalpy_of_homolysis_ev": 3.803}
{"bond": "C-H", "radicals_formed": "C=CO[CH]C=CCCO + [H]", "enthalpy_of_homolysis_ev": 3.658}
{"bond": "C-C", "radicals_formed": "[CH2]C=CCOC=C + [CH2]O", "enthalpy_of_homolysis_ev": 3.173}
{"bond": "C-O", "radicals_formed": "C=C[O] + [CH2]C=CCCO", "enthalpy_of_homolysis_ev": 2.206}

C=COCC=CCF:

{"bond": "C-H", "radicals_formed": "[CH]=COCC=CCF + [H]", "enthalpy_of_homolysis_ev": 4.912}
{"bond": "C-H", "radicals_formed": "C=COCC=[C]CF + [H]", "enthalpy_of_homolysis_ev": 4.819}
{"bond": "C-H", "radicals_formed": "C=COC[C]=CCF + [H]", "enthalpy_of_homolysis_ev": 4.796}
{"bond": "C-H", "radicals_formed": "C=[C]OCC=CCF + [H]", "enthalpy_of_homolysis_ev": 4.772}
{"bond": "C-C", "radicals_formed": "[CH]=CCOC=C + [CH2]F", "enthalpy_of_homolysis_ev": 4.467}
{"bond": "C-O", "radicals_formed": "[CH]=C + [O]CC=CCF", "enthalpy_of_homolysis_ev": 4.368}
{"bond": "C-C", "radicals_formed": "[CH2]OC=C + [CH]=CCF", "enthalpy_of_homolysis_ev": 4.337}
{"bond": "C-F", "radicals_formed": "[CH2]C=CCOC=C + [F]", "enthalpy_of_homolysis_ev": 4.237}
{"bond": "C-H", "radicals_formed": "C=COCC=C[CH]F + [H]", "enthalpy_of_homolysis_ev": 3.691}
{"bond": "C-H", "radicals_formed": "C=CO[CH]C=CCF + [H]", "enthalpy_of_homolysis_ev": 3.607}
{"bond": "C-O", "radicals_formed": "C=C[O] + [CH2]C=CCF", "enthalpy_of_homolysis_ev": 2.206}